**Enthalpies of isomers (calculated, isolated molecules, 298.15 K, ±1.1 kJ/mol)**

C11H10ClN5O4S:

isomer: enthalpy above the lowest of these (kJ/mol)
CO[C@@]1(Cl)CC[C@H]1C#Cc1nnc(S(=O)(=O)c2nnc[nH]2)o1: 1.7
CO[C@@]1(Cl)CC[C@@H]1C#Cc1nnc(S(=O)(=O)c2nnc[nH]2)o1: 0.0

C8H16O4:

CC(=O)OC[C@@H](O)[C@H](O)C(C)C: 7.6
CC(=O)OC[C@@H](O)[C@@H](O)C(C)C: 0.0